Calculated isomers (gas phase, 298.15 K)

**C10H14O3S2 (±0.011 eV)**

isomer,enthalpy above the lowest of these (eV)
C[C@@H](C[S@@](C)=O)OC(=O)Cc1cccs1,0.000
C[C@@H](C[S@](C)=O)OC(=O)Cc1cccs1,0.009

**C3H5F3N2O3 (±0.02 eV)**

isomer,enthalpy above the lowest of these (eV)
NCN(OC(F)(F)F)C(=O)O,0.000
N[C@@](O)(CC(F)(F)F)[N+](=O)[O-],1.417
N[C@@H](C[N+](=O)[O-])OC(F)(F)F,1.657
CN(COC(F)(F)F)[N+](=O)[O-],2.553

**C9H10BrNO4S (±0.03 eV)**

isomer,enthalpy above the lowest of these (eV)
CC(=O)OCNS(=O)(=O)c1cccc(Br)c1,0.000
COC(=O)c1cccc(S(=O)(=O)NCBr)c1,0.186
CC(=O)Oc1cccc(S(=O)(=O)NCBr)c1,0.213
COC(=O)CNS(=O)(=O)c1cccc(Br)c1,0.303

**C10H11NO3 (±0.01 eV)**

isomer,enthalpy above the lowest of these (eV)
O=[N+]([O-])[C@@H]1CC[C@H]1Oc1ccccc1,0.000
O=[N+]([O-])[C@@H]1CC[C@@H]1Oc1ccccc1,0.139